## Computed conformers (gas phase, atoms numbered as in the SMILES, hydrogens last, machine-learned potential, ±0.004 eV)

### OC[C@@H]1C[C@H]2O[C@@H](B(O)O)C[C@H]2CS1

{"conformer": "1", "shape": "H15-O1-C2-C3 56°; O1-C2-C3-C4 56°; O6-C7-B8-O9 0°; C7-B8-O9-H23 -1°; C7-B8-O10-H24 180°; C2 on C3 equatorial; O6 on C5 axial; C11 on C12 equatorial; hydrogen bond O9-H···O6 2.12 Å", "delta_e_ev": 0.000}
{"conformer": "2", "shape": "H15-O1-C2-C3 -62°; O1-C2-C3-C4 -178°; O6-C7-B8-O9 -175°; C7-B8-O9-H23 -178°; C7-B8-O10-H24 -1°; hydrogen bond O10-H···O6 2.18 Å", "delta_e_ev": 0.046}
{"conformer": "3", "shape": "H15-O1-C2-C3 173°; O1-C2-C3-C4 58°; O6-C7-B8-O9 1°; C7-B8-O9-H23 -1°; C7-B8-O10-H24 180°; hydrogen bond O9-H···O6 2.12 Å", "delta_e_ev": 0.073}
{"conformer": "4", "shape": "H15-O1-C2-C3 59°; O1-C2-C3-C4 63°; O6-C7-B8-O9 -178°; C7-B8-O9-H23 1°; C7-B8-O10-H24 -1°; hydrogen bond O10-H···O6 2.15 Å", "delta_e_ev": 0.118}

### C=C[C@@H](CN)S/C=C/Br

{"conformer": "1", "shape": "C1-C2-C3-C4 -9°; C2-C3-C4-N5 -171°; C3-C4-N5-H16 -63°; C2-C3-S6-C7 -64°; C3-S6-C7-C8 -140°", "delta_e_ev": 0.000}
{"conformer": "2", "shape": "C1-C2-C3-C4 125°; C2-C3-C4-N5 -64°; C3-C4-N5-H16 -63°; C2-C3-S6-C7 62°; C3-S6-C7-C8 139°", "delta_e_ev": 0.010}
{"conformer": "3", "shape": "C1-C2-C3-C4 126°; C2-C3-C4-N5 -175°; C3-C4-N5-H16 60°; C2-C3-S6-C7 65°; C3-S6-C7-C8 138°", "delta_e_ev": 0.020}
{"conformer": "4", "shape": "C1-C2-C3-C4 123°; C2-C3-C4-N5 -66°; C3-C4-N5-H16 -178°; C2-C3-S6-C7 62°; C3-S6-C7-C8 140°", "delta_e_ev": 0.022}
{"conformer": "5", "shape": "C1-C2-C3-C4 128°; C2-C3-C4-N5 -174°; C3-C4-N5-H16 -56°; C2-C3-S6-C7 73°; C3-S6-C7-C8 -131°", "delta_e_ev": 0.038}

### C=C/C=C(\C#CC)C(=O)O

{"conformer": "1", "shape": "C1-C2-C3-C4 180°; C3-C4-C8-O9 0°; C4-C8-O10-H18 -180°", "delta_e_ev": 0.000}
{"conformer": "2", "shape": "C1-C2-C3-C4 180°; C3-C4-C8-O9 0°; C4-C8-O10-H18 0°", "delta_e_ev": 0.050}
{"conformer": "3", "shape": "C1-C2-C3-C4 7°; C3-C4-C8-O9 1°; C4-C8-O10-H18 -180°", "delta_e_ev": 0.154}
{"conformer": "4", "shape": "C1-C2-C3-C4 -6°; C3-C4-C8-O9 180°; C4-C8-O10-H18 -180°", "delta_e_ev": 0.179}
{"conformer": "5", "shape": "C1-C2-C3-C4 13°; C3-C4-C8-O9 1°; C4-C8-O10-H18 0°", "delta_e_ev": 0.202}

### C[Si](C)(C)c1cccc(/N=C/c2[nH]nnc2N)c1

{"conformer": "1", "shape": "C1-Si2-C5-C6 75°; C8-C9-N10-C11 42°; N10-C11-C12-N13 179°; N15-C16-N17-H33 -26°", "delta_e_ev": 0.000}
{"conformer": "2", "shape": "C1-Si2-C5-C6 -165°; C8-C9-N10-C11 142°; N10-C11-C12-N13 -3°; N15-C16-N17-H33 13°", "delta_e_ev": 0.013}
{"conformer": "3", "shape": "C1-Si2-C5-C6 -7°; C8-C9-N10-C11 41°; N10-C11-C12-N13 3°; N15-C16-N17-H33 -140°", "delta_e_ev": 0.017}
{"conformer": "4", "shape": "C1-Si2-C5-C6 3°; C8-C9-N10-C11 141°; N10-C11-C12-N13 1°; N15-C16-N17-H33 -143°", "delta_e_ev": 0.017}
{"conformer": "5", "shape": "C1-Si2-C5-C6 177°; C8-C9-N10-C11 42°; N10-C11-C12-N13 0°; N15-C16-N17-H33 142°", "delta_e_ev": 0.022}

### CCOCF

{"conformer": "1", "shape": "C1-C2-O3-C4 174°; C2-O3-C4-F5 70°", "delta_e_ev": 0.000}
{"conformer": "2", "shape": "C1-C2-O3-C4 92°; C2-O3-C4-F5 -72°", "delta_e_ev": 0.041}
{"conformer": "3", "shape": "C1-C2-O3-C4 83°; C2-O3-C4-F5 73°", "delta_e_ev": 0.050}
{"conformer": "4", "shape": "C1-C2-O3-C4 179°; C2-O3-C4-F5 179°", "delta_e_ev": 0.178}

### Nc1ccc([C@@H]2C[C@@H]2C(F)F)cc1

{"conformer": "1", "shape": "H14-N1-C2-C3 27°; C4-C5-C6-C7 142°; C7-C8-C9-F10 -160°", "delta_e_ev": 0.000}
{"conformer": "2", "shape": "H14-N1-C2-C3 155°; C4-C5-C6-C7 -34°; C7-C8-C9-F10 -18°", "delta_e_ev": 0.081}